Tautomeric equilibria (computed, gas phase, 298.15 K, ±1.9 kJ/mol)

| tautomer A | tautomer B | ΔH (A to B) (kJ/mol) | ΔG (A to B) (kJ/mol) |
| --- | --- | --- | --- |
| CCC=C(S)OCc1ccc([N+](=O)[O-])cc1 | CCCC(=S)OCc1ccc([N+](=O)[O-])cc1 | -58.4 | -55.2 |
| N#CCCC=C(O)O | N#CCCCC(=O)O | -107.1 | -104.5 |
| C=C(O)Oc1cnc(C(=O)OC)nc1 | COC(=O)c1ncc(OC(C)=O)cn1 | -107.7 | -109.9 |
| C#CC=C(O)C(O)CO | C#CCC(O)C(O)C=O | -18.0 | -19.6 |
| C#CCC(O)C(O)=CO | C#CCC(O)C(O)C=O | -25.7 | -25.1 |
| C#CCC(=O)C(O)CO | C#CCC(O)C(O)C=O | 9.4 | 10.0 |
| C#CCC(O)=C(O)CO | C#CCC(O)C(O)C=O | -37.1 | -35.6 |
| OC(=CCl)c1cccc(C(F)(F)F)c1 | O=C(CCl)c1cccc(C(F)(F)F)c1 | -24.1 | -24.7 |
| NC=C(N)C(O)NCCO | NCC(N)C(=O)NCCO | -108.8 | -108.2 |
| N=CC(N)C(O)NCCO | NCC(N)C(=O)NCCO | -102.8 | -101.4 |
| NCC(N)C(O)=NCCO | NCC(N)C(=O)NCCO | -53.2 | -53.0 |
| N=C(CN)C(O)NCCO | NCC(N)C(=O)NCCO | -96.0 | -92.4 |
| OC=C1CCCC(CO)C1 | O=CC1CCCC(CO)C1 | -28.0 | -32.3 |
| C=C(O)OC=C(O)c1cccc(O)c1 | CC(=O)OCC(=O)c1cccc(O)c1 | -156.1 | -156.4 |
| CC(=O)OC=C(O)c1cccc(O)c1 | CC(=O)OCC(=O)c1cccc(O)c1 | -39.0 | -37.1 |
| C=C(O)OC=C(O)C1=CC=CC(=O)C1 | CC(=O)OCC(=O)c1cccc(O)c1 | -211.3 | -209.4 |
| CC(=O)OCC(=O)C1=CC=CC(=O)C1 | CC(=O)OCC(=O)c1cccc(O)c1 | -75.3 | -72.1 |
| CC#CC=NOC(O)=Cc1ccco1 | CC#CC=NOC(=O)Cc1ccco1 | -65.8 | -66.2 |
| N#CC(O)(CCc1ccccc1)C(=N)O | N#CC(O)(CCc1ccccc1)C(N)=O | -60.6 | -63.9 |
| O=CC1C=CCC(=O)C1 | O=CC1CC=CC(=O)C1 | -14.3 | -13.2 |
| O=CC1=CCC=C(O)C1 | O=CC1CC=CC(=O)C1 | -20.3 | -20.8 |
| O=CC1=CC(O)=CCC1 | O=CC1CC=CC(=O)C1 | -24.8 | -25.9 |
| O=CC1=CCCC(O)=C1 | O=CC1CC=CC(=O)C1 | -17.5 | -18.9 |
| C#CCO[SiH2]C(=C)O | C#CCO[SiH2]C(C)=O | -27.6 | -29.8 |